# Geometry and vibrations (computed, gas phase, Å, at the energy minimum)

## CS[C@H]1[C@H](F)[C@]1(O[C@@](C)([C@@H](C)c1cncs1)C(C)(C)C)[Si](C)(C)C, C18H32FNOS2Si

Harmonic vibrations (cm^-1): 21, 32, 43, 55, 62, 76, 83, 94, 104, 126, 130, 131, 144, 158, 162, 184, 190, 196, 199, 208, 217, 229, 230, 238, 256, 264, 271, 274, 288, 300, 304, 318, 330, 338, 352, 364, 380, 392, 418, 435, 442, 456, 466, 507, 520, 556, 585, 606, 610, 646, 656, 666, 690, 697, 704, 732, 755, 762, 764, 775, 797, 807, 830, 861, 865, 871, 882, 884, 886, 910, 927, 949, 953, 960, 974, 985, 999, 1017, 1038, 1039, 1042, 1057, 1080, 1103, 1117, 1127, 1146, 1153, 1177, 1184, 1204, 1219, 1258, 1264, 1268, 1277, 1284, 1290, 1291, 1299, 1328, 1349, 1363, 1385, 1394, 1401, 1409, 1412, 1416, 1433, 1450, 1460, 1460, 1467, 1469, 1472, 1477, 1483, 1486, 1488, 1494, 1498, 1501, 1504, 1514, 1517, 1523, 1535, 1544, 1552, 3027, 3028, 3031, 3037, 3039, 3042, 3043, 3045, 3051, 3061, 3102, 3103, 3104, 3106, 3109, 3120, 3124, 3125, 3130, 3132, 3133, 3134, 3138, 3141, 3144, 3147, 3167, 3169, 3193, 3220, 3226, 3233
Zero-point energy: 295.7 kcal/mol
Entropy at 298.15 K (vibrations below 60 cm^-1 counted as 60): 772.6 J/(mol K)
Rotational constants (GHz): 0.279, 0.145, 0.132

56
CS[C@H]1[C@H](F)[C@]1(O[C@@](C)([C@@H](C)c1cncs1)C(C)(C)C)[Si](C)(C)C
C 0.5620 2.5579 3.0489
S 1.9212 1.3992 2.8041
C 2.1865 1.6837 1.0791
C 2.5745 0.5437 0.2200
F 3.5280 0.7566 -0.7430
C 1.2100 1.1301 -0.0039
O 0.1158 0.4647 0.5852
C -0.5147 -0.7052 0.0064
C -0.8146 -0.4502 -1.4648
C 0.5000 -1.8965 0.0947
C 1.0023 -2.2118 1.5033
C 0.1296 -3.1795 -0.6166
C -0.0954 -4.4164 -0.0773
N -0.3061 -5.4541 -0.9510
C -0.2171 -5.0250 -2.1744
S 0.1179 -3.3484 -2.3365
C -1.8434 -0.8213 0.8320
C -2.7728 0.3418 0.4555
C -2.5865 -2.1284 0.5481
C -1.6189 -0.7266 2.3477
Si 0.9412 2.4168 -1.3964
C -0.6971 3.2529 -1.0689
C 2.2649 3.7374 -1.3015
C 1.0390 1.7267 -3.1336
H 0.8857 3.5766 2.8449
H 0.2590 2.4835 4.0908
H -0.2714 2.2889 2.4040
H 2.6443 2.6311 0.8372
H 2.6769 -0.4279 0.6760
H -1.2373 0.5398 -1.6004
H 0.0961 -0.5195 -2.0581
H -1.5247 -1.1739 -1.8573
H 1.3534 -1.5099 -0.4670
H 1.1647 -1.2971 2.0690
H 1.9401 -2.7648 1.4401
H 0.2998 -2.8260 2.0597
H -0.1134 -4.6289 0.9793
H -0.3494 -5.6509 -3.0431
H -3.6438 0.3234 1.1105
H -3.1354 0.2671 -0.5691
H -2.2728 1.3009 0.5833
H -3.5756 -2.0718 1.0053
H -2.7256 -2.3131 -0.5171
H -2.0751 -2.9882 0.9732
H -2.5921 -0.6423 2.8335
H -1.1327 -1.6073 2.7546
H -1.0249 0.1442 2.6124
H -0.7406 3.6095 -0.0379
H -0.7972 4.1204 -1.7245
H -1.5599 2.6103 -1.2340
H 2.1334 4.4040 -2.1566
H 2.1895 4.3471 -0.4006
H 3.2711 3.3226 -1.3571
H 1.8732 1.0290 -3.2256
H 0.1322 1.2225 -3.4597
H 1.2261 2.5527 -3.8227

## O=C=CCC(F)(F)F, C4H3F3O

Harmonic vibrations (cm^-1): 45, 71, 200, 214, 359, 386, 519, 540, 542, 546, 654, 673, 850, 908, 1035, 1137, 1165, 1185, 1295, 1315, 1383, 1453, 1478, 2200, 3077, 3135, 3222
Zero-point energy: 42.3 kcal/mol
Entropy at 298.15 K (vibrations below 60 cm^-1 counted as 60): 365.6 J/(mol K)
Rotational constants (GHz): 4.593, 1.083, 1.052

11
O=C=CCC(F)(F)F
O 1.1354 2.9131 0.5815
C 1.0938 1.7901 0.2936
C 1.0504 0.5223 -0.0530
C -0.1822 -0.0909 -0.6465
C -0.8735 -1.0345 0.3080
F -0.0589 -2.0189 0.7056
F -1.9328 -1.6060 -0.2776
F -1.3112 -0.4109 1.4039
H 1.9305 -0.0672 0.1502
H 0.0583 -0.6654 -1.5399
H -0.9098 0.6683 -0.9258